Reaction energies, computed (isolated molecules, 298.15 K, from a machine-learned potential, ±3 kJ/mol)

reaction: reaction enthalpy (kJ/mol); ΔG (kJ/mol)
- Cc1ccnc(S)c1Cl + hydrogen chloride, Cl ⇌ Cc1ccnc(S)c1 + chlorine, ClCl: 122.3; 116.8
- Sc1cc(CCl)ccn1 + hydrogen chloride, Cl ⇌ Cc1ccnc(S)c1 + chlorine, ClCl: 107.6; 103.5
- Cc1cc(S)nc([N+](=O)[O-])c1 + water, O ⇌ Cc1ccnc(S)c1 + nitric acid, O[N+](=O)[O-]: 119.9; 114.2
- Cc1cc(S)nc(Cl)c1 + hydrogen chloride, Cl ⇌ Cc1ccnc(S)c1 + chlorine, ClCl: 128.3; 126.2